# Conformers, computed (isolated molecules, atoms numbered as in the SMILES, hydrogens last, ±0.4 kJ/mol)

## CC#C/C=C\C=C\SC

conformer	shape	ΔE (kJ/mol)
1	C4-C5-C6-C7 180°; C6-C7-S8-C9 -156°	0.0
2	C4-C5-C6-C7 180°; C6-C7-S8-C9 -154°	0.0
3	C4-C5-C6-C7 180°; C6-C7-S8-C9 154°	0.0
4	C4-C5-C6-C7 -180°; C6-C7-S8-C9 -180°	0.4

## CC#C/C=C/C=C\[N+](=O)[O-]

conformer	shape	ΔE (kJ/mol)
1	C4-C5-C6-C7 -180°; C6-C7-N8-O9 1°	0.0
2	C4-C5-C6-C7 13°; C6-C7-N8-O9 -1°	25.4

## CC#C/C=C\C=C\[N+](=O)[O-]

conformer	shape	ΔE (kJ/mol)
1	C4-C5-C6-C7 -180°; C6-C7-N8-O9 0°	0.0
2	C4-C5-C6-C7 180°; C6-C7-N8-O9 -180°	0.0
3	C4-C5-C6-C7 2°; C6-C7-N8-O9 0°	9.8

## CC#C/C=C/C=C/[SiH3]

conformer	shape	ΔE (kJ/mol)
1	C4-C5-C6-C7 -180°	0.0
2	C4-C5-C6-C7 29°	13.3

## CC#C/C=C\C=C\[SiH3]

conformer	shape	ΔE (kJ/mol)
1	C4-C5-C6-C7 -180°	0.0
2	C4-C5-C6-C7 12°	13.8

## CC#C/C=C/C=C/c1ccc(C)cc1

conformer	shape	ΔE (kJ/mol)
1	C4-C5-C6-C7 -179°; C6-C7-C8-C9 -1°	0.0
2	C4-C5-C6-C7 28°; C6-C7-C8-C9 13°	14.2